## Electron affinities of radicals (calculated, gas phase, 298.15 K, ±0.02 eV)

radical,anion,electron affinity (eV)
C=Cc1cccc([N]CC(N)=O)c1,C=Cc1cccc([N-]CC(N)=O)c1,2.103
C=Cc1cccc(N[CH]C(N)=O)c1,C=Cc1cccc(N[CH-]C(N)=O)c1,1.495
C=Cc1cccc(NCC([NH])=O)c1,C=Cc1cccc(NCC([NH-])=O)c1,3.423
C=Cc1cccc([N]CCN)c1,C=Cc1cccc([N-]CCN)c1,1.929
C=Cc1cccc(NCC[NH])c1,C=Cc1cccc(NCC[NH-])c1,1.435
C=Cc1cccc([N]CCc2ccccc2)c1,C=Cc1cccc([N-]CCc2ccccc2)c1,1.891
C=Cc1cccc([N]CF)c1,C=Cc1cccc([N-]CF)c1,2.200
C=Cc1cccc([N]CN(C)C)c1,C=Cc1cccc([N-]CN(C)C)c1,1.897
C=Cc1cccc([N]CNC(C)=O)c1,C=Cc1cccc([N-]CNC(C)=O)c1,2.109
C=Cc1cccc(NC[N]C(C)=O)c1,C=Cc1cccc(NC[N-]C(C)=O)c1,3.073
[CH2]C(=O)NCNc1cccc(C=C)c1,C=Cc1cccc(NCNC([CH2-])=O)c1,1.909
C=Cc1cccc([N]CO)c1,C=Cc1cccc([N-]CO)c1,2.017
C=Cc1cccc(NC[O])c1,C=Cc1cccc(NC[O-])c1,2.500
C=Cc1cccc([N]CS)c1,C=Cc1cccc([N-]CS)c1,2.139
C=Cc1cccc(NC[S])c1,C=Cc1cccc(NC[S-])c1,2.514
C=Cc1cccc([N]CSC)c1,C=Cc1cccc([N-]CSC)c1,2.065
[CH2]C(=O)CNc1cccc(-c2ccccc2)c1,[CH2-]C(=O)CNc1cccc(-c2ccccc2)c1,2.373
CC(=O)[CH]Nc1cccc(-c2ccccc2)c1,CC(=O)[CH-]Nc1cccc(-c2ccccc2)c1,1.585
CC(=O)C[N]c1cccc(-c2ccccc2)c1,CC(=O)C[N-]c1cccc(-c2ccccc2)c1,2.138
[CH2]C(=O)CNc1cccc(Br)c1,[CH2-]C(=O)CNc1cccc(Br)c1,2.464
CC(=O)[CH]Nc1cccc(Br)c1,CC(=O)[CH-]Nc1cccc(Br)c1,1.742
CC(=O)C[N]c1cccc(Br)c1,CC(=O)C[N-]c1cccc(Br)c1,2.364